Computed conformers (gas phase, atoms numbered as in the SMILES, hydrogens last, from a machine-learned potential, ±0.1 kcal/mol)

**C=Cc1ccc(-c2ccc(C(F)(F)F)cc2)o1**

conformer,shape,ΔE (kcal/mol)
1,C1-C2-C3-C4 179°; C5-C6-C7-C8 0°; C9-C10-C11-F12 152°,0.00
2,C1-C2-C3-C4 0°; C5-C6-C7-C8 0°; C9-C10-C11-F12 -88°,1.33

**C=C[C@H]([SiH3])N/C=C/c1ccc(C(F)(F)F)cc1**

conformer,shape,ΔE (kcal/mol)
1,C1-C2-C3-Si4 113°; C2-C3-N5-C6 -72°; C3-N5-C6-C7 -6°; C6-C7-C8-C9 20°; C10-C11-C12-F13 -90°,0.00
2,C1-C2-C3-Si4 -95°; C2-C3-N5-C6 -66°; C3-N5-C6-C7 -9°; C6-C7-C8-C9 -160°; C10-C11-C12-F13 163°,0.83
3,C1-C2-C3-Si4 -107°; C2-C3-N5-C6 -63°; C3-N5-C6-C7 -153°; C6-C7-C8-C9 1°; C10-C11-C12-F13 151°,1.35
4,C1-C2-C3-Si4 121°; C2-C3-N5-C6 -160°; C3-N5-C6-C7 14°; C6-C7-C8-C9 -177°; C10-C11-C12-F13 -60°,1.59
5,C1-C2-C3-Si4 -109°; C2-C3-N5-C6 -62°; C3-N5-C6-C7 151°; C6-C7-C8-C9 -12°; C10-C11-C12-F13 153°,2.00